Calculated bond lengths and angles (gas phase, atoms numbered as in the SMILES, hydrogens last)

COc1ccc(-c2cccc(CF)c2)cc1

bond: length (Å)
C1-O2: 1.414
O2-C3: 1.359
C3:C4: 1.391
C4:C5: 1.394
C5:C6: 1.392
C6-C7: 1.478
C7:C8: 1.398
C8:C9: 1.389
C9:C10: 1.390
C10:C11: 1.392
C11-C12: 1.500
C12-F13: 1.386
C11:C14: 1.390
C6:C15: 1.401
C15:C16: 1.382
C16:C3: 1.396
C14:C7: 1.397
C1-H17: 1.085
C1-H18: 1.091
C1-H19: 1.091
C4-H20: 1.079
C5-H21: 1.082
C8-H22: 1.081
C9-H23: 1.081
C10-H24: 1.083
C12-H25: 1.091
C12-H26: 1.089
C14-H27: 1.081
C15-H28: 1.082
C16-H29: 1.081

angle: value (degrees)
C1-O2-C3: 116.9
O2-C3-C4: 124.5
O2-C3-C16: 115.8
C4-C3-C16: 119.7
C3-C4-C5: 119.5
C4-C5-C6: 121.6
C5-C6-C7: 121.1
C5-C6-C15: 117.9
C7-C6-C15: 121.0
C6-C7-C8: 120.7
C6-C7-C14: 120.6
C8-C7-C14: 118.6
C7-C8-C9: 120.6
C8-C9-C10: 120.2

COc1ccc(-c2cccc(Cl)c2)cc1

bond: length (Å)
C1-O2: 1.414
O2-C3: 1.358
C3:C4: 1.396
C4:C5: 1.382
C5:C6: 1.401
C6-C7: 1.477
C7:C8: 1.398
C8:C9: 1.389
C9:C10: 1.390
C10:C11: 1.388
C11-Cl12: 1.733
C11:C13: 1.387
C6:C14: 1.392
C14:C15: 1.393
C15:C3: 1.392
C13:C7: 1.397
C1-H16: 1.091
C1-H17: 1.085
C1-H18: 1.091
C4-H19: 1.080
C5-H20: 1.082
C8-H21: 1.081
C9-H22: 1.081
C10-H23: 1.080
C13-H24: 1.081
C14-H25: 1.082
C15-H26: 1.079

angle: value (degrees)
C1-O2-C3: 116.9
O2-C3-C4: 115.8
O2-C3-C15: 124.5
C4-C3-C15: 119.7
C3-C4-C5: 120.1
C4-C5-C6: 121.2
C5-C6-C7: 120.9
C5-C6-C14: 117.9
C7-C6-C14: 121.2
C6-C7-C8: 120.9
C6-C7-C13: 120.4
C8-C7-C13: 118.7
C7-C8-C9: 120.7
C8-C9-C10: 120.6

COc1ccc(-c2cccc(SC)c2)cc1

bond: length (Å)
C1-O2: 1.414
O2-C3: 1.359
C3:C4: 1.391
C4:C5: 1.394
C5:C6: 1.392
C6-C7: 1.478
C7:C8: 1.394
C8:C9: 1.391
C9:C10: 1.385
C10:C11: 1.399
C11-S12: 1.759
S12-C13: 1.794
C11:C14: 1.392
C6:C15: 1.401
C15:C16: 1.382
C16:C3: 1.396
C14:C7: 1.400
C1-H17: 1.091
C1-H18: 1.091
C1-H19: 1.085
C4-H20: 1.079
C5-H21: 1.082
C8-H22: 1.081
C9-H23: 1.081
C10-H24: 1.082
C13-H25: 1.088
C13-H26: 1.088
C13-H27: 1.087
C14-H28: 1.080
C15-H29: 1.082
C16-H30: 1.080

angle: value (degrees)
C1-O2-C3: 116.9
O2-C3-C4: 124.5
O2-C3-C16: 115.8
C4-C3-C16: 119.6
C3-C4-C5: 119.5
C4-C5-C6: 121.7
C5-C6-C7: 121.1
C5-C6-C15: 117.8
C7-C6-C15: 121.1
C6-C7-C8: 120.9
C6-C7-C14: 120.0
C8-C7-C14: 119.1
C7-C8-C9: 120.1
C8-C9-C10: 120.7

COc1cccc(-c2ccc(Cl)cc2)c1

bond: length (Å)
C1-O2: 1.414
O2-C3: 1.359
C3:C4: 1.396
C4:C5: 1.383
C5:C6: 1.393
C6:C7: 1.392
C7-C8: 1.479
C8:C9: 1.397
C9:C10: 1.389
C10:C11: 1.388
C11-Cl12: 1.731
C11:C13: 1.388
C13:C14: 1.389
C7:C15: 1.402
C15:C3: 1.390
C14:C8: 1.397
C1-H16: 1.084
C1-H17: 1.091
C1-H18: 1.091
C4-H19: 1.080
C5-H20: 1.081
C6-H21: 1.081
C9-H22: 1.081
C10-H23: 1.080
C13-H24: 1.080
C14-H25: 1.081
C15-H26: 1.079

angle: value (degrees)
C1-O2-C3: 117.0
O2-C3-C4: 115.7
O2-C3-C15: 124.2
C4-C3-C15: 120.2
C3-C4-C5: 119.5
C4-C5-C6: 120.8
C5-C6-C7: 119.9
C6-C7-C8: 120.8
C6-C7-C15: 119.5
C8-C7-C15: 119.7
C7-C8-C9: 120.9
C7-C8-C14: 120.8
C9-C8-C14: 118.3
C8-C9-C10: 121.2

COc1cccc(-c2ccc([N+](=O)[O-])cc2)c1

bond: length (Å)
C1-O2: 1.415
O2-C3: 1.358
C3:C4: 1.397
C4:C5: 1.383
C5:C6: 1.393
C6:C7: 1.392
C7-C8: 1.478
C8:C9: 1.399
C9:C10: 1.387
C10:C11: 1.386
C11-N12: 1.467
N12=O13: 1.222
N12-O14: 1.223
C11:C15: 1.386
C15:C16: 1.387
C7:C17: 1.402
C17:C3: 1.390
C16:C8: 1.399
C1-H18: 1.085
C1-H19: 1.091
C1-H20: 1.091
C4-H21: 1.080
C5-H22: 1.081
C6-H23: 1.081
C9-H24: 1.081
C10-H25: 1.078
C15-H26: 1.078
C16-H27: 1.081
C17-H28: 1.079

angle: value (degrees)
C1-O2-C3: 117.1
O2-C3-C4: 115.7
O2-C3-C17: 124.2
C4-C3-C17: 120.1
C3-C4-C5: 119.7
C4-C5-C6: 120.7
C5-C6-C7: 119.8
C6-C7-C8: 120.6
C6-C7-C17: 119.7
C8-C7-C17: 119.7
C7-C8-C9: 120.6
C7-C8-C16: 120.7
C9-C8-C16: 118.7
C8-C9-C10: 121.0

COc1cccc(C(C)=O)c1

bond: length (Å)
C1-O2: 1.416
O2-C3: 1.357
C3:C4: 1.400
C4:C5: 1.382
C5:C6: 1.395
C6:C7: 1.390
C7-C8: 1.495
C8-C9: 1.508
C8=O10: 1.215
C7:C11: 1.400
C11:C3: 1.387
C1-H12: 1.084
C1-H13: 1.091
C1-H14: 1.091
C4-H15: 1.080
C5-H16: 1.081
C6-H17: 1.080
C9-H18: 1.090
C9-H19: 1.085
C9-H20: 1.090
C11-H21: 1.079

angle: value (degrees)
C1-O2-C3: 116.7
O2-C3-C4: 115.6
O2-C3-C11: 124.4
C4-C3-C11: 120.0
C3-C4-C5: 120.0
C4-C5-C6: 120.5
C5-C6-C7: 119.5
C6-C7-C8: 122.1
C6-C7-C11: 120.4
C8-C7-C11: 117.5
C7-C8-C9: 118.6
C7-C8-O10: 120.6
C9-C8-O10: 120.8
C7-C11-C3: 119.7